# Computed reaction enthalpies from bond strengths (gas phase, 298.15 K, bond dissociation enthalpies in kJ/mol, ±2 kJ/mol)

COC(=O)c1coc(OC)n1 + C → COC(C)=O + COc1ncco1
Broken: C-C in COC(=O)c1coc(OC)n1 470.1, C-H in C 438.0
Formed: C-C in COC(C)=O 395.3, C-H in COc1ncco1 497.9
ΔH = 908.1 - 893.2 = 14.9 kJ/mol

COC(=O)c1coc(S(C)(=O)=O)n1 + C → COC(C)=O + CS(=O)(=O)c1ncco1
Broken: C-C in COC(=O)c1coc(S(C)(=O)=O)n1 469.4, C-H in C 438.0
Formed: C-C in COC(C)=O 395.3, C-H in CS(=O)(=O)c1ncco1 501.8
ΔH = 907.4 - 897.1 = 10.3 kJ/mol

COC(=O)c1nc(C(=O)O)co1 + [H][H] → O=C(O)c1coc(C(=O)O)n1 + C
Broken: O-C in COC(=O)c1nc(C(=O)O)co1 380.2, H-H in [H][H] 435.4
Formed: O-H in O=C(O)c1coc(C(=O)O)n1 470.0, C-H in C 438.0
ΔH = 815.6 - 908.0 = -92.4 kJ/mol

COC(=O)c1nc(C)co1 + C → COC + Cc1coc(C=O)n1
Broken: O-C in COC(=O)c1nc(C)co1 419.4, C-H in C 438.0
Formed: O-C in COC 349.5, C-H in Cc1coc(C=O)n1 389.5
ΔH = 857.4 - 739.0 = 118.4 kJ/mol